Calculated bond lengths and angles (gas phase, atoms numbered as in the SMILES, hydrogens last):

Cc1cc(C(=O)Cc2cc3cnccc3cc2Cl)nnn1

| bond | length (Å) |
| --- | --- |
| C1-C2 | 1.493 |
| C2:C3 | 1.384 |
| C3:C4 | 1.381 |
| C4-C5 | 1.506 |
| C5=O6 | 1.209 |
| C5-C7 | 1.513 |
| C7-C8 | 1.496 |
| C8:C9 | 1.372 |
| C9:C10 | 1.413 |
| C10:C11 | 1.418 |
| C11:N12 | 1.312 |
| N12:C13 | 1.361 |
| C13:C14 | 1.370 |
| C14:C15 | 1.414 |
| C15:C16 | 1.414 |
| C16:C17 | 1.368 |
| C17-Cl18 | 1.733 |
| C4:N19 | 1.335 |
| N19:N20 | 1.323 |
| N20:N21 | 1.318 |
| N21:C2 | 1.344 |
| C17:C8 | 1.421 |
| C15:C10 | 1.411 |

| angle | value (degrees) |
| --- | --- |
| C1-C2-C3 | 123.3 |
| C1-C2-N21 | 116.2 |
| C3-C2-N21 | 120.5 |
| C2-C3-C4 | 115.7 |
| C3-C4-C5 | 120.6 |
| C3-C4-N19 | 122.2 |
| C5-C4-N19 | 117.1 |
| C4-C5-O6 | 119.3 |
| C4-C5-C7 | 117.0 |
| O6-C5-C7 | 123.8 |
| C5-C7-C8 | 112.5 |
| C7-C8-C9 | 121.3 |
| C7-C8-C17 | 121.0 |
| C9-C8-C17 | 117.7 |

Cc1cc(C(=O)N[C@@H]2C[C@@H]3CS[C@H]4CCN[C@]34CS2)ccn1

| bond | length (Å) |
| --- | --- |
| C1-C2 | 1.498 |
| C2:C3 | 1.392 |
| C3:C4 | 1.389 |
| C4-C5 | 1.499 |
| C5=O6 | 1.218 |
| C5-N7 | 1.362 |
| N7-C8 | 1.437 |
| C8-C9 | 1.532 |
| C9-C10 | 1.516 |
| C10-C11 | 1.531 |
| C11-S12 | 1.842 |
| S12-C13 | 1.802 |
| C13-C14 | 1.508 |
| C14-C15 | 1.562 |
| C15-N16 | 1.504 |
| N16-C17 | 1.470 |
| C17-C18 | 1.530 |
| C18-S19 | 1.833 |
| C4:C20 | 1.390 |
| C20:C21 | 1.390 |
| C21:N22 | 1.332 |
| N22:C2 | 1.341 |
| S19-C8 | 1.851 |
| C17-C10 | 1.545 |
| C17-C13 | 1.528 |

| angle | value (degrees) |
| --- | --- |
| C1-C2-C3 | 121.5 |
| C1-C2-N22 | 116.3 |
| C3-C2-N22 | 122.2 |
| C2-C3-C4 | 119.5 |
| C3-C4-C5 | 117.9 |
| C3-C4-C20 | 118.4 |
| C5-C4-C20 | 123.7 |
| C4-C5-O6 | 121.6 |
| C4-C5-N7 | 115.3 |
| O6-C5-N7 | 123.1 |
| C5-N7-C8 | 122.2 |
| N7-C8-C9 | 113.3 |
| N7-C8-S19 | 104.9 |
| C9-C8-S19 | 115.2 |

Cc1cc(C(=O)N[C@@H]2C[C@H]3CS[C@H]4CCN[C@@]34CS2)ccn1

| bond | length (Å) |
| --- | --- |
| C1-C2 | 1.498 |
| C2:C3 | 1.393 |
| C3:C4 | 1.389 |
| C4-C5 | 1.498 |
| C5=O6 | 1.219 |
| C5-N7 | 1.362 |
| N7-C8 | 1.460 |
| C8-C9 | 1.529 |
| C9-C10 | 1.519 |
| C10-C11 | 1.517 |
| C11-S12 | 1.820 |
| S12-C13 | 1.831 |
| C13-C14 | 1.524 |
| C14-C15 | 1.524 |
| C15-N16 | 1.471 |
| N16-C17 | 1.471 |
| C17-C18 | 1.525 |
| C18-S19 | 1.815 |
| C4:C20 | 1.390 |
| C20:C21 | 1.390 |
| C21:N22 | 1.332 |
| N22:C2 | 1.341 |
| S19-C8 | 1.808 |
| C17-C10 | 1.533 |
| C17-C13 | 1.542 |

| angle | value (degrees) |
| --- | --- |
| C1-C2-C3 | 121.5 |
| C1-C2-N22 | 116.3 |
| C3-C2-N22 | 122.2 |
| C2-C3-C4 | 119.5 |
| C3-C4-C5 | 118.0 |
| C3-C4-C20 | 118.4 |
| C5-C4-C20 | 123.6 |
| C4-C5-O6 | 121.8 |
| C4-C5-N7 | 115.7 |
| O6-C5-N7 | 122.5 |
| C5-N7-C8 | 119.7 |
| N7-C8-C9 | 111.7 |
| N7-C8-S19 | 109.4 |
| C9-C8-S19 | 113.1 |

Cc1cc(C(=O)Nc2cccc3ccccc23)cc(O)c1N

| bond | length (Å) |
| --- | --- |
| C1-C2 | 1.500 |
| C2:C3 | 1.393 |
| C3:C4 | 1.393 |
| C4-C5 | 1.492 |
| C5=O6 | 1.219 |
| C5-N7 | 1.371 |
| N7-C8 | 1.402 |
| C8:C9 | 1.377 |
| C9:C10 | 1.409 |
| C10:C11 | 1.368 |
| C11:C12 | 1.416 |
| C12:C13 | 1.417 |
| C13:C14 | 1.370 |
| C14:C15 | 1.409 |
| C15:C16 | 1.372 |
| C16:C17 | 1.419 |
| C4:C18 | 1.395 |
| C18:C19 | 1.379 |
| C19-O20 | 1.369 |
| C19:C21 | 1.402 |
| C21-N22 | 1.386 |
| C21:C2 | 1.398 |
| C17:C8 | 1.433 |
| C17:C12 | 1.421 |

| angle | value (degrees) |
| --- | --- |
| C1-C2-C3 | 121.4 |
| C1-C2-C21 | 119.3 |
| C3-C2-C21 | 119.3 |
| C2-C3-C4 | 121.4 |
| C3-C4-C5 | 124.3 |
| C3-C4-C18 | 119.0 |
| C5-C4-C18 | 116.7 |
| C4-C5-O6 | 121.7 |
| C4-C5-N7 | 114.5 |
| O6-C5-N7 | 123.8 |
| C5-N7-C8 | 128.3 |
| N7-C8-C9 | 122.3 |
| N7-C8-C17 | 117.4 |
| C9-C8-C17 | 120.3 |

Cc1cc(C(=O)Nc2nnon2)c2c(c1)[C@@H]([Si](C)(C)C)CC2

| bond | length (Å) |
| --- | --- |
| C1-C2 | 1.503 |
| C2:C3 | 1.390 |
| C3:C4 | 1.401 |
| C4-C5 | 1.488 |
| C5=O6 | 1.208 |
| C5-N7 | 1.392 |
| N7-C8 | 1.368 |
| C8:N9 | 1.383 |
| N9:N10 | 1.257 |
| N10:O11 | 1.370 |
| O11:N12 | 1.375 |
| C4:C13 | 1.392 |
| C13:C14 | 1.399 |
| C14:C15 | 1.388 |
| C14-C16 | 1.512 |
| C16-Si17 | 1.888 |
| Si17-C18 | 1.868 |
| Si17-C19 | 1.869 |
| Si17-C20 | 1.871 |
| C16-C21 | 1.550 |
| C21-C22 | 1.536 |
| C15:C2 | 1.398 |
| N12:C8 | 1.302 |
| C22-C13 | 1.505 |

| angle | value (degrees) |
| --- | --- |
| C1-C2-C3 | 120.9 |
| C1-C2-C15 | 120.4 |
| C3-C2-C15 | 118.7 |
| C2-C3-C4 | 121.4 |
| C3-C4-C5 | 121.7 |
| C3-C4-C13 | 119.2 |
| C5-C4-C13 | 119.1 |
| C4-C5-O6 | 124.1 |
| C4-C5-N7 | 114.2 |
| O6-C5-N7 | 121.6 |
| C5-N7-C8 | 125.2 |
| N7-C8-N9 | 118.5 |
| N7-C8-N12 | 129.0 |
| N9-C8-N12 | 112.5 |